# Reaction thermochemistry, computed (gas phase, 298.15 K, machine-learned potential, ±3 kJ/mol)

reaction: type; ΔH (kJ/mol); Gibbs energy of reaction (kJ/mol)
- Fc1ccc(C(F)(F)F)nn1 + ClCl ⇌ Fc1cc(Cl)c(C(F)(F)F)nn1 + Cl: chlorination of the aromatic ring; -102; -99
- CC(=O)OC(C[N+](=O)[O-])C(=O)NCC(C)(C)C + O ⇌ CC(=O)O + CC(C)(C)CNC(=O)C(O)C[N+](=O)[O-]: hydrolysis of the C(=O)-O bond; 1; -6
- O=C1OCC1CCO ⇌ C=CC1COC1=O + O: loss of water; 46; -4
- C#CN1CCOC(CN)C1 + [H][H] ⇌ C=CN1CCOC(CN)C1: hydrogenation of the C#C bond to C=C; -200; -162
- C#Cc1cc(C)cc(C(=O)OC)c1 + O[N+](=O)[O-] ⇌ C#Cc1cc(C)c([N+](=O)[O-])c(C(=O)OC)c1 + O: nitration of the aromatic ring with nitric acid; -97; -89
- NC(C(=O)NCBr)[N+](=O)[O-] + 3 [H][H] ⇌ NC(N)C(=O)NCBr + 2 O: reduction of the nitro group with hydrogen; -454; -441
- O=CCC(CF)CC(F)F + O ⇌ OC(O)CC(CF)CC(F)F: hydration of the carbonyl group; -25; 24
- ON=CC(Cl)N(C(=NO)C(F)(F)F)c1nc(F)ns1 + C ⇌ CC(F)(F)F + ON=CC(Cl)N(C=NO)c1nc(F)ns1: exchange of groups with methane; -61; -69